Distorted molecules: calculated positions (Å), relaxed positions (Å), forces (eV/Å, ±0.009) and work on the way back, half of force times distance (eV); atoms in the order of the SMILES, hydrogens last

C=C(C)C[C@@H](Br)OC

atom x y z x0 y0 z0 Fx Fy Fz work
C1 1.649 -1.327 -1.292 1.469 -1.396 -1.360 -11.561 2.781 -8.199 1.223
C2 0.692 -0.269 -1.088 0.816 -0.246 -1.176 5.815 -2.463 -1.967 0.419
C3 -0.247 0.175 -2.108 -0.249 0.234 -2.115 -0.653 -0.136 -3.036 0.007
C4 1.069 0.644 -0.019 1.131 0.628 0.015 -3.399 -3.628 2.253 -0.038
C5 0.057 0.227 1.097 0.243 0.291 1.193 7.644 -1.150 1.886 0.765
Br6 0.552 1.320 2.763 0.852 1.373 2.769 1.295 0.856 1.081 0.220
O7 -1.097 0.600 0.855 -1.065 0.553 0.897 -5.940 -1.204 0.794 -0.050
C8 -1.993 -0.016 1.999 -1.989 0.039 1.844 -1.505 4.694 -3.109 0.367
H9 1.228 -2.041 -2.232 1.244 -2.041 -2.198 1.846 1.674 2.670 0.060
H10 2.313 -1.605 -0.709 2.250 -1.715 -0.682 6.146 -2.428 5.387 0.013
H11 -0.113 1.295 -2.424 0.034 1.198 -2.542 0.112 -2.216 0.340 0.096
H12 -1.200 0.149 -1.665 -1.189 0.382 -1.585 -1.603 0.191 0.492 0.033
H13 -0.352 -0.587 -3.035 -0.403 -0.472 -2.928 0.620 1.967 1.946 0.201
H14 0.900 1.614 -0.060 0.993 1.683 -0.225 -0.781 4.527 -1.239 0.222
H15 2.002 0.501 0.345 2.163 0.484 0.326 2.878 -0.662 0.985 0.228
H16 0.400 -0.764 1.610 0.387 -0.732 1.542 -1.462 1.073 -1.422 0.075
H17 -1.735 0.592 2.933 -1.892 0.565 2.794 -1.022 -0.933 -1.512 0.198
H18 -2.942 0.138 1.353 -2.979 0.198 1.430 0.895 -0.312 2.325 0.064
H19 -1.730 -0.999 2.039 -1.820 -1.029 2.000 0.674 -2.632 0.323 0.003

Sum of the work: 4.105 eV. Energy above the relaxed shape: 4.060 eV

CP(C)/C=C\C(=O)OC[S@@](C)=O

atom x y z x0 y0 z0 Fx Fy Fz work
C1 -0.050 0.696 -3.285 -0.241 0.697 -3.296 -9.866 -0.716 2.790 0.927
P2 0.117 0.570 -1.383 -0.019 0.475 -1.485 -2.061 -1.753 -2.183 0.335
C3 -1.799 -0.237 -1.090 -1.675 -0.195 -1.066 1.468 4.389 -6.519 0.105
C4 0.943 -1.039 -1.606 0.978 -1.049 -1.558 1.221 0.337 8.523 0.224
C5 1.591 -1.778 -0.544 1.464 -1.826 -0.578 -2.737 1.317 -4.627 0.221
C6 1.338 -1.720 0.865 1.304 -1.651 0.875 -4.898 8.567 -6.915 0.344
O7 1.742 -2.335 1.670 1.800 -2.380 1.697 4.269 -6.964 8.522 0.396
O8 0.442 -0.513 1.215 0.557 -0.571 1.214 1.210 -2.013 0.695 0.128
C9 0.325 -0.478 2.637 0.389 -0.408 2.614 1.783 2.337 0.392 0.134
S10 -0.914 0.818 3.103 -0.812 0.899 2.934 0.239 0.789 -5.678 0.524
C11 0.157 2.159 1.923 0.031 2.198 2.030 -3.693 1.312 4.222 0.484
O12 -2.078 0.604 2.098 -2.045 0.568 2.182 1.292 0.025 2.501 0.126
H13 -0.958 1.540 -3.362 -0.914 1.537 -3.464 2.580 -1.554 -0.099 0.064
H14 -0.720 -0.188 -3.793 -0.659 -0.190 -3.774 2.178 1.631 1.332 0.077
H15 0.717 0.965 -3.806 0.716 0.937 -3.758 4.650 1.565 -3.050 -0.097
H16 -2.509 0.633 -1.165 -2.408 0.576 -1.305 0.584 -1.279 -0.491 0.100
H17 -1.838 -1.104 -1.707 -1.903 -1.093 -1.641 -0.543 -0.162 -0.802 -0.010
H18 -1.691 -0.459 -0.189 -1.744 -0.393 0.001 0.527 -2.074 7.908 0.669
H19 1.199 -1.360 -2.497 1.260 -1.349 -2.565 0.962 -1.406 -4.460 0.173
H20 2.023 -2.674 -0.951 2.067 -2.689 -0.820 0.596 -0.370 0.598 0.055
H21 1.325 -0.186 3.197 1.328 -0.144 3.103 -1.742 -0.372 -1.212 0.047
H22 0.003 -1.364 3.089 -0.011 -1.316 3.061 -0.610 -1.613 0.251 -0.038
H23 1.002 2.448 2.419 0.995 2.389 2.498 2.644 0.088 1.201 0.036
H24 -0.477 3.055 2.087 -0.602 3.077 2.111 -0.114 -0.579 -0.273 -0.003
H25 0.258 2.017 0.924 0.146 1.902 0.989 0.061 -1.500 -2.627 -0.003

Sum of the work: 5.018 eV. Energy above the relaxed shape: 5.254 eV

OC[C@@H](O)[C@H](O)Cc1ccccc1

atom x y z x0 y0 z0 Fx Fy Fz work
O1 -3.444 0.163 1.077 -3.437 0.166 1.064 0.241 0.391 0.127 0.001
C2 -2.617 -0.633 1.918 -2.637 -0.649 1.899 -0.035 0.149 -1.245 0.011
C3 -1.717 -1.562 1.087 -1.729 -1.553 1.095 -0.271 0.733 0.315 0.006
O4 -2.565 -2.372 0.319 -2.592 -2.386 0.334 -0.820 -0.209 0.312 0.015
C5 -0.787 -0.833 0.147 -0.790 -0.811 0.160 -0.928 1.466 0.275 0.019
O6 -0.177 -1.811 -0.616 -0.157 -1.838 -0.602 0.535 -1.281 -0.462 0.019
C7 0.210 0.038 0.879 0.239 0.047 0.891 1.303 0.061 0.028 0.019
C8 1.192 0.697 -0.106 1.185 0.695 -0.081 -1.700 0.005 1.203 0.021
C9 0.823 1.854 -0.792 0.806 1.850 -0.769 -1.913 0.449 0.732 0.024
C10 1.637 2.423 -1.718 1.649 2.422 -1.714 0.487 -0.447 0.175 0.003
C11 2.873 1.867 -1.972 2.885 1.845 -1.989 1.838 -0.527 -0.653 0.022
C12 3.321 0.731 -1.313 3.272 0.696 -1.312 -2.920 -0.153 1.565 0.075
C13 2.403 0.140 -0.341 2.426 0.125 -0.365 2.658 0.674 -2.193 0.052
H14 -3.871 -0.419 0.447 -3.864 -0.432 0.444 0.037 -0.231 0.013 0.002
H15 -3.253 -1.223 2.542 -3.259 -1.277 2.542 -0.250 -0.640 0.574 0.018
H16 -2.054 0.052 2.546 -2.058 0.017 2.536 0.128 -0.047 -0.058 0.001
H17 -1.129 -2.143 1.784 -1.125 -2.160 1.781 0.338 -0.451 0.262 0.004
H18 -2.039 -2.775 -0.366 -2.048 -2.785 -0.352 0.299 -0.129 -0.250 -0.002
H19 -1.423 -0.202 -0.504 -1.387 -0.175 -0.501 0.235 -0.067 0.259 0.004
H20 0.405 -1.421 -1.265 0.422 -1.420 -1.244 0.110 0.212 -0.107 0.000
H21 0.790 -0.578 1.590 0.790 -0.582 1.594 -0.160 0.017 -0.371 -0.001
H22 -0.281 0.775 1.505 -0.286 0.817 1.459 -0.217 0.278 -0.248 0.012
H23 -0.162 2.342 -0.590 -0.154 2.302 -0.558 0.868 -0.631 -0.090 0.015
H24 1.327 3.283 -2.225 1.342 3.318 -2.235 -0.343 1.135 -0.692 0.021
H25 3.545 2.297 -2.713 3.542 2.292 -2.723 -0.296 0.109 0.110 0.000
H26 4.248 0.256 -1.505 4.232 0.243 -1.517 0.712 -0.159 -0.194 -0.003
H27 2.725 -0.753 0.127 2.732 -0.768 0.164 0.066 -0.707 0.612 0.017

Sum of the work: 0.374 eV. Energy above the relaxed shape: 0.376 eV